Bond lengths and angles, calculated (gas phase, atoms numbered as in the SMILES, hydrogens last)

Cc1cc(S)cc(C(C)(C)C)c1:

bond	length (Å)
C1-C2	1.503
C2:C3	1.388
C3:C4	1.395
C4-S5	1.765
C4:C6	1.389
C6:C7	1.398
C7-C8	1.526
C8-C9	1.527
C8-C10	1.533
C8-C11	1.533
C7:C12	1.392
C12:C2	1.397
C1-H13	1.088
C1-H14	1.091
C1-H15	1.089
C3-H16	1.083
S5-H17	1.336
C6-H18	1.082
C9-H19	1.090
C9-H20	1.090
C9-H21	1.090
C10-H22	1.091
C10-H23	1.090
C10-H24	1.089
C11-H25	1.090
C11-H26	1.089
C11-H27	1.091
C12-H28	1.081

angle	value (degrees)
C1-C2-C3	120.6
C1-C2-C12	120.1
C3-C2-C12	119.3
C2-C3-C4	120.0
C3-C4-S5	122.4
C3-C4-C6	120.1
S5-C4-C6	117.5
C4-C6-C7	120.9
C6-C7-C8	119.2
C6-C7-C12	118.1
C8-C7-C12	122.7
C7-C8-C9	112.2
C7-C8-C10	109.6
C7-C8-C11	109.2

FC(F)(F)c1cc(S)cc(Cc2ccccc2)c1:

bond	length (Å)
F1-C2	1.336
C2-F3	1.338
C2-F4	1.341
C2-C5	1.500
C5:C6	1.385
C6:C7	1.397
C7-S8	1.762
C7:C9	1.390
C9:C10	1.395
C10-C11	1.511
C11-C12	1.508
C12:C13	1.392
C13:C14	1.393
C14:C15	1.388
C15:C16	1.393
C16:C17	1.388
C10:C18	1.389
C18:C5	1.393
C17:C12	1.396
C6-H19	1.080
S8-H20	1.336
C9-H21	1.083
C11-H22	1.091
C11-H23	1.091
C13-H24	1.083
C14-H25	1.081
C15-H26	1.081
C16-H27	1.081
C17-H28	1.083
C18-H29	1.081

angle	value (degrees)
F1-C2-F3	107.4
F1-C2-F4	106.9
F1-C2-C5	112.3
F3-C2-F4	106.7
F3-C2-C5	111.8
F4-C2-C5	111.4
C2-C5-C6	119.8
C2-C5-C18	119.0
C6-C5-C18	121.2
C5-C6-C7	119.1
C6-C7-S8	117.5
C6-C7-C9	119.8
S8-C7-C9	122.7
C7-C9-C10	120.9

N#Cc1cc(C2CC2)cc([N+](=O)[O-])c1:

bond	length (Å)
N1#C2	1.158
C2-C3	1.435
C3:C4	1.397
C4:C5	1.393
C5-C6	1.480
C6-C7	1.510
C7-C8	1.494
C5:C9	1.396
C9:C10	1.383
C10-N11	1.472
N11=O12	1.220
N11-O13	1.221
C10:C14	1.384
C14:C3	1.392
C8-C6	1.510
C4-H15	1.081
C6-H16	1.080
C7-H17	1.080
C7-H18	1.079
C8-H19	1.079
C8-H20	1.080
C9-H21	1.080
C14-H22	1.078

angle	value (degrees)
N1-C2-C3	179.3
C2-C3-C4	119.4
C2-C3-C14	119.8
C4-C3-C14	120.9
C3-C4-C5	121.0
C4-C5-C6	119.8
C4-C5-C9	118.4
C6-C5-C9	121.8
C5-C6-C7	120.3
C5-C6-C8	120.2
C7-C6-C8	59.3
C6-C7-C8	60.4
C7-C8-C6	60.3
C5-C9-C10	119.5